Calculated bonds broken and formed (isolated molecules, 298.15 K, bond dissociation enthalpies in kJ/mol, ±2 kJ/mol)

C#CCOS(=O)(=O)OC + methane, C → ethylacetylene, C#CCC + COS(=O)(=O)O
Broken: C-O in C#CCOS(=O)(=O)OC 309, C-H in methane, C 438
Formed: C-C in ethylacetylene, C#CCC 330, O-H in COS(=O)(=O)O 456
ΔH = 747 - 786 = -39 kJ/mol

COC(=O)COS(=O)(=O)OC + ammonia, N → COC(=O)CN + COS(=O)(=O)O
Broken: C-O in COC(=O)COS(=O)(=O)OC 346, N-H in ammonia, N 449
Formed: C-N in COC(=O)CN 345, O-H in COS(=O)(=O)O 456
ΔH = 795 - 801 = -6 kJ/mol

dimethyl sulfate, COS(=O)(=O)OC + chloromethane, CCl → CCOS(=O)(=O)OC + hydrogen chloride, Cl
Broken: C-H in dimethyl sulfate, COS(=O)(=O)OC 424, C-Cl in chloromethane, CCl 350
Formed: C-C in CCOS(=O)(=O)OC 386, H-Cl in hydrogen chloride, Cl 431
ΔH = 774 - 817 = -43 kJ/mol

COS(=O)(=O)OCB(O)O + methane, C → CB(O)O + dimethyl sulfate, COS(=O)(=O)OC
Broken: B-C in COS(=O)(=O)OCB(O)O 440, C-H in methane, C 438
Formed: B-C in CB(O)O 441, C-H in dimethyl sulfate, COS(=O)(=O)OC 424
ΔH = 878 - 865 = 13 kJ/mol

COS(=O)(=O)OCBr + hydrogen fluoride, F → COS(=O)(=O)OCF + hydrogen bromide, Br
Broken: C-Br in COS(=O)(=O)OCBr 289, F-H in hydrogen fluoride, F 570
Formed: C-F in COS(=O)(=O)OCF 488, Br-H in hydrogen bromide, Br 365
ΔH = 859 - 853 = 6 kJ/mol